## Electron affinities of radicals (computed, gas phase, 298.15 K, ±0.5 kcal/mol)

| radical | anion | electron affinity (kcal/mol) |
| --- | --- | --- |
| [CH2]C(=O)C=CCCC | [CH2-]C(=O)C=CCCC | 44.7 |